**Vibrations (computed, isolated molecules, harmonic)**

CC(=O)[C@@H](N)C(=O)OCC1CC1, C8H13NO3

Harmonic vibrations (cm^-1): 22, 34, 71, 76, 91, 130, 162, 217, 236, 274, 290, 332, 341, 372, 423, 520, 565, 614, 635, 754, 782, 815, 850, 857, 890, 936, 950, 959, 987, 1004, 1042, 1054, 1061, 1089, 1137, 1174, 1182, 1204, 1208, 1225, 1234, 1275, 1317, 1328, 1380, 1389, 1403, 1443, 1474, 1478, 1489, 1499, 1522, 1667, 1779, 1801, 3038, 3047, 3079, 3128, 3137, 3148, 3158, 3171, 3172, 3237, 3254, 3496, 3578
Zero-point energy: 131.1 kcal/mol
Entropy at 298.15 K (vibrations below 60 cm^-1 counted as 60): 477.6 J/(mol K)
Rotational constants (GHz): 1.525, 0.566, 0.517

CC(=O)[C@@H](N)C(=O)OCCN, C6H12N2O3

Harmonic vibrations (cm^-1): 11, 50, 79, 103, 111, 128, 191, 201, 220, 291, 301, 334, 346, 375, 421, 518, 551, 601, 661, 756, 837, 849, 869, 889, 924, 950, 1004, 1012, 1042, 1078, 1137, 1156, 1193, 1205, 1233, 1264, 1312, 1341, 1390, 1394, 1399, 1413, 1425, 1475, 1483, 1488, 1497, 1678, 1683, 1774, 1799, 3040, 3049, 3074, 3075, 3091, 3129, 3138, 3173, 3500, 3502, 3583, 3586
Zero-point energy: 120.6 kcal/mol
Entropy at 298.15 K (vibrations below 60 cm^-1 counted as 60): 466.0 J/(mol K)
Rotational constants (GHz): 1.762, 0.752, 0.628

CC(=O)[C@@H](N)C(=O)OCO, C5H9NO4

Harmonic vibrations (cm^-1): 41, 63, 76, 148, 155, 195, 206, 244, 305, 341, 358, 430, 500, 532, 582, 636, 690, 765, 831, 904, 954, 979, 982, 1051, 1074, 1135, 1174, 1202, 1206, 1283, 1306, 1313, 1402, 1408, 1426, 1459, 1471, 1485, 1523, 1670, 1770, 1792, 3028, 3050, 3086, 3123, 3169, 3184, 3494, 3571, 3803
Zero-point energy: 95.2 kcal/mol
Entropy at 298.15 K (vibrations below 60 cm^-1 counted as 60): 431.7 J/(mol K)
Rotational constants (GHz): 2.190, 0.919, 0.754